# Computed electron affinities of radicals (gas phase, 298.15 K, ±0.5 kcal/mol)

radical: anion | electron affinity (kcal/mol)
- [CH2]S(=O)(=O)C1CN1c1ccc([N+](=O)[O-])cc1: [CH2-]S(=O)(=O)C1CN1c1ccc([N+](=O)[O-])cc1 | 67.0
- CS(=O)(=O)[C]1CN1c1ccc([N+](=O)[O-])cc1: CS(=O)(=O)[C-]1CN1c1ccc([N+](=O)[O-])cc1 | 65.4
- [CH2]S(=O)(=O)N1CC1N: [CH2-]S(=O)(=O)N1CC1N | 53.9
- [CH2]S(=O)C1CN1CCl: [CH2-]S(=O)C1CN1CCl | 47.3
- CS(=O)[C]1CN1CCl: CS(=O)[C-]1CN1CCl | 49.1
- [CH2]S(=O)N1CC1CO: [CH2-]S(=O)N1CC1CO | 49.5
- CS(=O)N1CC1C[O]: CS(=O)N1CC1C[O-] | 54.7
- [CH2]S(=O)N1CC1c1ccc(N)cc1: [CH2-]S(=O)N1CC1c1ccc(N)cc1 | 44.4
- CS(=O)N1CC1c1ccc([NH])cc1: CS(=O)N1CC1c1ccc([NH-])cc1 | 44.0
- [CH2]S(=O)N1CC1c1ccco1: [CH2-]S(=O)N1CC1c1ccco1 | 46.8
- [CH2]S(=O)N1CC1c1cccs1: [CH2-]S(=O)N1CC1c1cccs1 | 48.2